**Effects of one substituent (computed, isolated molecules, 298.15 K, ±0.5 kcal/mol)**

**Bond dissociation enthalpy**

| substituent | molecule | product | bond dissociation enthalpy (kcal/mol) |
| --- | --- | --- | --- |
| 4-nitrophenyl | CC(F)c1ccc([N+](=O)[O-])cc1 | C[CH]c1ccc([N+](=O)[O-])cc1 + [F] | 100.5 |
| 4-cyanophenyl | CC(F)c1ccc(C#N)cc1 | C[CH]c1ccc(C#N)cc1 + [F] | 100.6 |
| cyano | CC(F)C#N | C[CH]C#N + [F] | 100.8 |
| isopropenyl | C=C(C)C(C)F | C=C(C)[CH]C + [F] | 101.3 |
| 4-chlorophenyl | CC(F)c1ccc(Cl)cc1 | C[CH]c1ccc(Cl)cc1 + [F] | 101.6 |
| 4-aminophenyl | CC(F)c1ccc(N)cc1 | C[CH]c1ccc(N)cc1 + [F] | 101.8 |
| 4-methylphenyl | Cc1ccc(C(C)F)cc1 | C[CH]c1ccc(C)cc1 + [F] | 102.0 |
| 4-methoxyphenyl | COc1ccc(C(C)F)cc1 | C[CH]c1ccc(OC)cc1 + [F] | 102.1 |
| 4-pyridyl | CC(F)c1ccncc1 | C[CH]c1ccncc1 + [F] | 102.1 |
| methoxycarbonyl | COC(=O)C(C)F | C[CH]C(=O)OC + [F] | 103.8 |
| silyl | CC(F)[SiH3] | C[CH][SiH3] + [F] | 105.9 |
| dihydroxyboryl | CC(F)B(O)O | C[CH]B(O)O + [F] | 106.9 |
| nitro | CC(F)[N+](=O)[O-] | C[CH][N+](=O)[O-] + [F] | 108.1 |
| methylsulfonyl | CC(F)S(C)(=O)=O | C[CH]S(C)(=O)=O + [F] | 110.7 |
| chloromethyl | CC(F)CCl | C[CH]CCl + [F] | 112.4 |
| H | CCF | [CH2]C + [F] | 113.1 |
| carboxymethyl | CC(F)CC(=O)O | C[CH]CC(=O)O + [F] | 114.4 |
| ethyl | CCC(C)F | C[CH]CC + [F] | 115.5 |
| 2-hydroxyethyl | CC(F)CCO | C[CH]CCO + [F] | 115.8 |
| methoxy | COC(C)F | C[CH]OC + [F] | 118.5 |

| substituent | molecule | product | bond dissociation enthalpy (kcal/mol) |
| --- | --- | --- | --- |
| 4-methoxyphenyl | COc1ccc(C(O)C(=O)CCC(=O)O)cc1 | COc1ccc([CH]C(=O)CCC(=O)O)cc1 + [OH] | 78.6 |
| isopropenyl | C=C(C)C(O)C(=O)CCC(=O)O | C=C(C)[CH]C(=O)CCC(=O)O + [OH] | 80.3 |
| dihydroxyboryl | O=C(O)CCC(=O)C(O)B(O)O | O=C(O)CCC(=O)[CH]B(O)O + [OH] | 84.1 |
| carboxymethyl | O=C(O)CCC(=O)C(O)CC(=O)O | O=C(O)C[CH]C(=O)CCC(=O)O + [OH] | 88.6 |
| acetyl | CC(=O)C(O)C(=O)CCC(=O)O | CC(=O)[CH]C(=O)CCC(=O)O + [OH] | 90.2 |
| H | O=C(O)CCC(=O)CO | [CH2]C(=O)CCC(=O)O + [OH] | 90.4 |

**Oxidation of the C(=O)-H group with hydrogen peroxide with OO**

| substituent | molecule | product | reaction enthalpy (kcal/mol) |
| --- | --- | --- | --- |
| H | CN(C=O)Cc1ccco1 | CN(Cc1ccco1)C(=O)O + O | -82.1 |
| methoxy | COCN(C=O)Cc1ccco1 | COCN(Cc1ccco1)C(=O)O + O | -81.8 |
| vinyl | C=CCN(C=O)Cc1ccco1 | C=CCN(Cc1ccco1)C(=O)O + O | -81.7 |
| hydroxy | O=CN(CO)Cc1ccco1 | O=C(O)N(CO)Cc1ccco1 + O | -81.7 |
| mercapto | O=CN(CS)Cc1ccco1 | O=C(O)N(CS)Cc1ccco1 + O | -81.6 |
| trimethylsilyl | C[Si](C)(C)CN(C=O)Cc1ccco1 | C[Si](C)(C)CN(Cc1ccco1)C(=O)O + O | -81.6 |